## Geometry and vibrations of C=C[C@H](C)O/C=C/c1ccncc1, C11H13NO (computed, gas phase, Å, at the energy minimum)

Vibrational wavenumbers, cm⁻¹: 26, 51, 74, 86, 124, 175, 222, 234, 278, 295, 329, 371, 385, 409, 518, 526, 543, 661, 678, 703, 751, 805, 840, 852, 877, 898, 919, 946, 965, 978, 992, 1002, 1008, 1018, 1090, 1096, 1109, 1159, 1191, 1205, 1242, 1260, 1279, 1309, 1336, 1343, 1354, 1370, 1376, 1414, 1446, 1462, 1494, 1504, 1532, 1596, 1645, 1690, 1695, 3031, 3051, 3134, 3139, 3142, 3160, 3168, 3172, 3189, 3195, 3203, 3212, 3236
Zero-point energy: 567 kJ/mol
Entropy at 298.15 K (vibrations below 60 cm^-1 counted as 60): 467.1 J/(mol K)
Rotational constants (GHz): 2.030, 0.349, 0.306

26
C=C[C@H](C)O/C=C/c1ccncc1
H 4.186 -0.766 2.893
H -0.113 0.845 -0.194
C -2.824 1.167 -0.912
C -1.983 -1.400 -3.051
H -2.549 -0.705 -3.667
H 0.634 2.297 1.612
C 2.342 1.891 2.843
C -1.420 -0.678 -1.844
C 1.409 1.584 1.862
H -1.177 -1.830 -3.641
C 0.469 0.022 0.192
H -3.653 1.517 -0.314
C -2.511 -0.124 -0.978
O -0.657 -1.661 -1.134
H 2.648 -1.464 1.116
H 0.741 -2.080 0.227
H -2.647 -2.202 -2.730
N 3.323 1.069 3.223
C 1.465 0.349 1.212
C 3.383 -0.108 2.590
H -3.080 -0.862 -0.421
H -0.750 0.125 -2.164
H -2.260 1.910 -1.462
C 0.221 -1.236 -0.203
C 2.504 -0.505 1.595
H 2.298 2.845 3.352